Calculated positions (Å), relaxed molecules. Atoms in the order of the SMILES, hydrogens last

# CC(=O)[C@@H]1CC[C@H](C(C)=O)C1=O

Angles: C1–C2–O3 123°, C1–C2–C4 117°, O3–C2–C4 120°, C2–C4–C5 116°, C2–C4–C11 111°, C5–C4–C11 104°, C4–C5–C6 105°, C5–C6–C7 105°, C6–C7–C8 113°, C6–C7–C11 104°, C8–C7–C11 108°, C7–C8–C9 115°, C7–C8–O10 121°, C9–C8–O10 124°, C4–C11–C7 109°, C4–C11–O12 126°, C7–C11–O12 125°

atom x y z
C1 0.64 2.50 2.07
C2 -0.44 1.70 1.40
O3 -1.47 1.37 1.96
C4 -0.19 1.29 -0.05
C5 -1.40 0.81 -0.83
C6 -0.83 -0.14 -1.88
C7 0.29 -0.89 -1.16
C8 -0.21 -2.14 -0.42
C9 0.86 -3.03 0.14
O10 -1.39 -2.37 -0.32
C11 0.80 0.12 -0.12
O12 1.82 0.01 0.52
H13 0.73 3.46 1.56
H14 1.59 1.98 1.96
H15 0.39 2.65 3.11
H16 0.31 2.12 -0.56
H17 -2.05 0.26 -0.15
H18 -1.97 1.62 -1.26
H19 -0.40 0.42 -2.72
H20 -1.58 -0.82 -2.27
H21 1.13 -1.18 -1.78
H22 0.41 -3.78 0.78
H23 1.38 -3.52 -0.68
H24 1.60 -2.45 0.69

# CP(C)[C@H]1C[C@@H]1/C=C/C=O

Angles: C1–P2–C3 99°, C1–P2–C4 99°, C3–P2–C4 99°, P2–C4–C5 119°, P2–C4–C6 118°, C5–C4–C6 60°, C4–C5–C6 61°, C4–C6–C5 59°, C4–C6–C7 119°, C5–C6–C7 120°, C6–C7–C8 126°, C7–C8–C9 120°, C8–C9–O10 124°

atom x y z
C1 0.89 0.98 -2.44
P2 1.18 -0.69 -1.73
C3 0.00 -1.65 -2.76
C4 0.18 -0.54 -0.22
C5 0.38 -1.53 0.88
C6 0.89 -0.12 1.06
C7 0.21 0.80 1.99
C8 -1.10 0.80 2.29
C9 -1.63 1.79 3.23
O10 -2.80 1.86 3.56
H11 1.33 1.03 -3.44
H12 -0.17 1.22 -2.50
H13 1.39 1.73 -1.82
H14 -0.99 -1.21 -2.77
H15 0.37 -1.70 -3.78
H16 -0.06 -2.67 -2.38
H17 -0.82 -0.14 -0.33
H18 1.13 -2.30 0.74
H19 -0.48 -1.81 1.47
H20 1.96 0.01 0.98
H21 0.83 1.54 2.48
H22 -1.81 0.11 1.86
H23 -0.88 2.48 3.65

# CC#C[C@H](C=O)/C=C/CCl

Angles: C1–C2–C3 179°, C2–C3–C4 177°, C3–C4–C5 109°, C3–C4–C7 114°, C5–C4–C7 107°, C4–C5–O6 123°, C4–C7–C8 125°, C7–C8–C9 123°, C8–C9–Cl10 111°

atom x y z
C1 -0.93 2.76 -1.94
C2 -0.96 1.73 -0.91
C3 -1.00 0.86 -0.07
C4 -1.01 -0.14 0.99
C5 -0.62 0.52 2.31
O6 -1.17 0.28 3.36
C7 -0.05 -1.27 0.77
C8 0.84 -1.34 -0.22
C9 1.79 -2.48 -0.37
Cl10 3.48 -1.91 -0.25
H11 -0.83 3.75 -1.49
H12 -1.84 2.74 -2.53
H13 -0.08 2.61 -2.61
H14 -2.02 -0.54 1.13
H15 0.23 1.22 2.24
H16 -0.09 -2.06 1.52
H17 0.90 -0.55 -0.96
H18 1.70 -2.95 -1.35
H19 1.65 -3.23 0.40

# Cl[C@H]1C[C@@H]1c1ccncc1

Angles: Cl1–C2–C3 119°, Cl1–C2–C4 120°, C3–C2–C4 61°, C2–C3–C4 59°, C2–C4–C3 60°, C2–C4–C5 120°, C3–C4–C5 121°, C4–C5–C6 121°, C4–C5–C10 122°, C6–C5–C10 117°, C5–C6–C7 119°, C6–C7–N8 124°, C7–N8–C9 117°, N8–C9–C10 124°, C5–C10–C9 120°

atom x y z
Cl1 2.42 2.96 -0.24
C2 0.94 2.03 -0.31
C3 0.44 1.56 -1.64
C4 1.00 0.58 -0.64
C5 0.11 -0.38 0.07
C6 0.14 -0.50 1.46
C7 -0.71 -1.42 2.08
N8 -1.56 -2.21 1.41
C9 -1.58 -2.08 0.08
C10 -0.78 -1.19 -0.62
H11 0.22 2.37 0.42
H12 1.04 1.79 -2.50
H13 -0.63 1.57 -1.79
H14 1.99 0.21 -0.86
H15 0.80 0.11 2.05
H16 -0.70 -1.53 3.15
H17 -2.28 -2.72 -0.44
H18 -0.85 -1.13 -1.70

# OCC/C=C\OCO

Angles: O1–C2–C3 112°, C2–C3–C4 111°, C3–C4–C5 125°, C4–C5–O6 122°, C5–O6–C7 114°, O6–C7–O8 113°

atom x y z
O1 -1.20 2.37 -0.17
C2 -0.16 2.37 -1.13
C3 0.79 1.19 -0.96
C4 0.07 -0.10 -1.18
C5 -0.19 -1.00 -0.23
O6 0.22 -0.83 1.06
C7 -0.19 -1.86 1.93
O8 0.45 -3.07 1.67
H9 -1.56 1.47 -0.16
H10 0.38 3.31 -0.99
H11 -0.57 2.37 -2.15
H12 1.22 1.22 0.03
H13 1.60 1.29 -1.69
H14 -0.30 -0.33 -2.17
H15 -0.72 -1.93 -0.44
H16 -1.26 -2.05 1.82
H17 0.03 -1.48 2.93
H18 1.39 -2.95 1.83

# O=C[C@H](CCl)C1CCC1

Angles: O1–C2–C3 124°, C2–C3–C4 110°, C2–C3–C6 113°, C4–C3–C6 114°, C3–C4–Cl5 111°, C3–C6–C7 119°, C3–C6–C9 118°, C7–C6–C9 88°, C6–C7–C8 88°, C7–C8–C9 88°, C6–C9–C8 88°

atom x y z
O1 -1.72 -1.97 -0.96
C2 -2.07 -0.94 -0.42
C3 -1.12 0.11 0.10
C4 -1.60 1.49 -0.29
Cl5 -1.61 1.70 -2.07
C6 0.32 -0.16 -0.27
C7 1.06 -1.35 0.38
C8 2.32 -0.47 0.44
C9 1.41 0.77 0.31
H10 -3.14 -0.72 -0.28
H11 -1.21 0.07 1.20
H12 -2.62 1.67 0.04
H13 -0.95 2.26 0.11
H14 0.41 -0.22 -1.36
H15 1.10 -2.28 -0.19
H16 0.67 -1.55 1.37
H17 2.95 -0.54 1.33
H18 2.94 -0.60 -0.45
H19 1.12 1.14 1.29
H20 1.75 1.60 -0.30